Bonds broken and formed (computed, gas phase, 298.15 K, bond dissociation enthalpies in kJ/mol, machine-learned potential, ±2 kJ/mol):

O=C(C[N+](=O)[O-])c1cccc(Cl)c1 + hydrogen chloride, Cl → chlorine, ClCl + O=C(C[N+](=O)[O-])c1ccccc1; broken Cl-C in O=C(C[N+](=O)[O-])c1cccc(Cl)c1 403.4, Cl-H in hydrogen chloride, Cl 431.1; formed Cl-Cl in chlorine, ClCl 242.0, C-H in O=C(C[N+](=O)[O-])c1ccccc1 473.9; ΔH 834.5 - 715.9 = 118.6 kJ/mol